**Conformers, calculated (isolated molecules, atoms numbered as in the SMILES, hydrogens last, from a machine-learned potential, ±0.4 kJ/mol)**

NS(=O)(=O)[C@@H]1NCCC[C@H]1S(=O)(=O)COc1ccc(F)nc1

conformer  shape                                                                                                                                  relative energy (kJ/mol)
1          H23-N1-S2-O3 11°; N1-S2-C5-N6 75°; C9-C10-S11-O12 28°; C10-S11-C14-O15 -55°; S11-C14-O15-C16 -96°; S2 on C5 axial; S11 on C10 axial    0.0
2          H23-N1-S2-O3 6°; N1-S2-C5-N6 -56°; C9-C10-S11-O12 -46°; C10-S11-C14-O15 -69°; S11-C14-O15-C16 -177°; S2 on C5 axial; S11 on C10 axial  0.6
3          H23-N1-S2-O3 12°; N1-S2-C5-N6 75°; C9-C10-S11-O12 20°; C10-S11-C14-O15 58°; S11-C14-O15-C16 173°; S2 on C5 axial; S11 on C10 axial     5.1
4          H23-N1-S2-O3 34°; N1-S2-C5-N6 -140°; C9-C10-S11-O12 50°; C10-S11-C14-O15 -53°; S11-C14-O15-C16 -178°; hydrogen bond N1-H···O13 2.16 Å  5.8
5          H23-N1-S2-O3 8°; N1-S2-C5-N6 78°; C9-C10-S11-O12 170°; C10-S11-C14-O15 67°; S11-C14-O15-C16 -155°                                      9.9

O=C(O)Cc1cccc(OP(=O)(O)O)c1

conformer  shape                                                                                                                           relative energy (kJ/mol)
1          O1-C2-O3-H16 1°; O1-C2-C4-C5 15°; C2-C4-C5-C6 116°; C8-C9-O10-P11 -146°; C9-O10-P11-O12 -80°; hydrogen bond O14-H···O1 2.05 Å   0.0
2          O1-C2-O3-H16 1°; O1-C2-C4-C5 17°; C2-C4-C5-C6 116°; C8-C9-O10-P11 -135°; C9-O10-P11-O12 157°; hydrogen bond O14-H···O1 2.06 Å   2.5
3          O1-C2-O3-H16 1°; O1-C2-C4-C5 -97°; C2-C4-C5-C6 69°; C8-C9-O10-P11 -132°; C9-O10-P11-O12 -64°                                    4.6
4          O1-C2-O3-H16 2°; O1-C2-C4-C5 -95°; C2-C4-C5-C6 -95°; C8-C9-O10-P11 -54°; C9-O10-P11-O12 61°                                     4.9
5          O1-C2-O3-H16 1°; O1-C2-C4-C5 15°; C2-C4-C5-C6 114°; C8-C9-O10-P11 -103°; C9-O10-P11-O12 -179°; hydrogen bond O14-H···O1 2.17 Å  5.0